## Calculated bond dissociation enthalpy by substituent (isolated molecules, 298.15 K, ±0.03 eV)

substituent: molecule; product; bond dissociation enthalpy (eV)
dimethylamino: CN(C)CNS(=O)(=O)c1cccc(C(N)=O)c1; CN(C)CNS(=O)(=O)c1[c]c(C(N)=O)ccc1 + [H]; 4.831
chloro: NC(=O)c1cccc(S(=O)(=O)NCCl)c1; NC(=O)c1[c]c(S(=O)(=O)NCCl)ccc1 + [H]; 4.865
aminomethyl: NCCNS(=O)(=O)c1cccc(C(N)=O)c1; NCCNS(=O)(=O)c1[c]c(C(N)=O)ccc1 + [H]; 4.878
hydroxymethyl: NC(=O)c1cccc(S(=O)(=O)NCCO)c1; NC(=O)c1[c]c(S(=O)(=O)NCCO)ccc1 + [H]; 4.879
isopropyl: CC(C)CNS(=O)(=O)c1cccc(C(N)=O)c1; CC(C)CNS(=O)(=O)c1[c]c(C(N)=O)ccc1 + [H]; 4.880
amino: NCNS(=O)(=O)c1cccc(C(N)=O)c1; NCNS(=O)(=O)c1[c]c(C(N)=O)ccc1 + [H]; 4.881
mercapto: NC(=O)c1cccc(S(=O)(=O)NCS)c1; NC(=O)c1[c]c(S(=O)(=O)NCS)ccc1 + [H]; 4.881
tert-butyl: CC(C)(C)CNS(=O)(=O)c1cccc(C(N)=O)c1; CC(C)(C)CNS(=O)(=O)c1[c]c(C(N)=O)ccc1 + [H]; 4.882
methoxy: COCNS(=O)(=O)c1cccc(C(N)=O)c1; COCNS(=O)(=O)c1[c]c(C(N)=O)ccc1 + [H]; 4.886
methoxycarbonyl: COC(=O)CNS(=O)(=O)c1cccc(C(N)=O)c1; COC(=O)CNS(=O)(=O)c1[c]c(C(N)=O)ccc1 + [H]; 4.893
carboxy: NC(=O)c1cccc(S(=O)(=O)NCC(=O)O)c1; NC(=O)c1[c]c(S(=O)(=O)NCC(=O)O)ccc1 + [H]; 4.916
nitro: NC(=O)c1cccc(S(=O)(=O)NC[N+](=O)[O-])c1; NC(=O)c1[c]c(S(=O)(=O)NC[N+](=O)[O-])ccc1 + [H]; 4.918

tert-butyl: CON1CCC(C(C)(C)C)CC1; CON1[CH]CC(C(C)(C)C)CC1 + [H]; 4.065
formyl: CON1CCC(C=O)CC1; CON1[CH]CC(C=O)CC1 + [H]; 4.117
carboxy: CON1CCC(C(=O)O)CC1; CON1[CH]CC(C(=O)O)CC1 + [H]; 4.117
chloro: CON1CCC(Cl)CC1; CON1[CH]CC(Cl)CC1 + [H]; 4.121
bromo: CON1CCC(Br)CC1; CON1[CH]CC(Br)CC1 + [H]; 4.121
vinyl: C=CC1CCN(OC)CC1; C=CC1C[CH]N(OC)CC1 + [H]; 4.122
cyano: CON1CCC(C#N)CC1; CON1[CH]CC(C#N)CC1 + [H]; 4.122
hydroxy: CON1CCC(O)CC1; CON1[CH]CC(O)CC1 + [H]; 4.123
H: CON1CCCCC1; CON1[CH]CCCC1 + [H]; 4.123
acetyl: CON1CCC(C(C)=O)CC1; CON1[CH]CC(C(C)=O)CC1 + [H]; 4.128
acetoxy: CON1CCC(OC(C)=O)CC1; CON1[CH]CC(OC(C)=O)CC1 + [H]; 4.133
fluoro: CON1CCC(F)CC1; CON1[CH]CC(F)CC1 + [H]; 4.135

trifluoromethyl: COP(=O)(CCCCC(F)(F)F)OC; COP(=O)(CC[CH]CC(F)(F)F)OC + [H]; 4.288
H: CCCCP(=O)(OC)OC; C[CH]CCP(=O)(OC)OC + [H]; 4.288
aminomethyl: COP(=O)(CCCCCN)OC; COP(=O)(CC[CH]CCN)OC + [H]; 4.294
methoxy: COCCCCP(=O)(OC)OC; COC[CH]CCP(=O)(OC)OC + [H]; 4.301
cyano: COP(=O)(CCCCC#N)OC; COP(=O)(CC[CH]CC#N)OC + [H]; 4.304
vinyl: C=CCCCCP(=O)(OC)OC; C=CC[CH]CCP(=O)(OC)OC + [H]; 4.311
nitro: COP(=O)(CCCC[N+](=O)[O-])OC; COP(=O)(CC[CH]C[N+](=O)[O-])OC + [H]; 4.331
fluoro: COP(=O)(CCCCF)OC; COP(=O)(CC[CH]CF)OC + [H]; 4.335